Geometry and vibrations, calculated (isolated molecules, Å, at the energy minimum)

**N#C[C@@H]1CCC[C@@H]1F, C6H8FN**

Vibrational wavenumbers, cm⁻¹: 35, 118, 141, 214, 354, 373, 512, 528, 654, 721, 780, 874, 876, 908, 962, 997, 1025, 1058, 1075, 1138, 1193, 1223, 1265, 1291, 1304, 1325, 1337, 1348, 1386, 1390, 1484, 1500, 1522, 2298, 3059, 3065, 3080, 3089, 3110, 3118, 3132, 3144
Zero-point energy: 347 kJ/mol
Entropy at 298.15 K (vibrations below 60 cm^-1 counted as 60): 360.2 J/(mol K)
Rotational constants (GHz): 3.688, 1.662, 1.358

16
C6H8FN
C 0.808 0.024 0.660
C -0.835 0.802 -0.967
H 0.842 -2.039 -0.113
H 0.495 -0.572 -2.026
H 1.736 0.243 0.128
H -0.533 1.519 -1.727
N 1.398 -0.334 3.183
F -0.910 -1.598 0.753
H 0.246 2.123 0.440
H -1.919 0.828 -0.911
C 1.135 -0.185 2.067
H -1.105 -1.254 -1.749
C 0.172 -1.188 -0.015
H -0.977 1.105 1.189
C -0.220 1.141 0.409
C -0.336 -0.615 -1.321

**N#C[C@@](O)(CF)Cc1ccc(N)cc1, C10H11FN2O**

Vibrational wavenumbers, cm⁻¹: 39, 60, 75, 94, 132, 172, 190, 223, 287, 294, 338, 363, 379, 397, 421, 424, 449, 502, 531, 598, 607, 652, 656, 704, 748, 806, 835, 841, 864, 901, 958, 962, 977, 1034, 1070, 1084, 1117, 1122, 1148, 1180, 1203, 1237, 1248, 1298, 1311, 1327, 1352, 1362, 1398, 1422, 1474, 1481, 1518, 1561, 1630, 1658, 1676, 2286, 3056, 3077, 3116, 3144, 3166, 3175, 3184, 3192, 3573, 3677, 3766
Zero-point energy: 519 kJ/mol
Entropy at 298.15 K (vibrations below 60 cm^-1 counted as 60): 479.9 J/(mol K)
Rotational constants (GHz): 1.588, 0.367, 0.340

25
C10H11FN2O
H 3.352 -0.339 0.669
O -2.314 0.107 0.897
C -0.900 1.899 1.547
H 0.690 -3.308 -0.893
C 0.209 0.047 -0.569
H 4.027 -2.616 0.272
H 2.996 -3.773 -0.338
C 1.448 0.367 -0.010
H 1.670 1.395 0.244
H -0.401 2.051 -1.063
H -3.490 2.384 1.058
H -3.503 1.766 -0.618
F -2.432 3.441 -0.290
C 2.142 -1.948 -0.081
C 2.400 -0.610 0.231
C -1.718 1.306 0.461
H -0.986 -1.565 -1.332
N 3.076 -2.938 0.218
C -2.896 2.224 0.161
C -0.845 1.095 -0.787
H -1.519 0.790 -1.589
C 0.908 -2.278 -0.641
H -1.623 -0.564 0.946
N -0.251 2.357 2.388
C -0.040 -1.290 -0.881